## Reaction thermochemistry, calculated (isolated molecules, 298.15 K, ±1.8 to 4 kJ/mol)

reaction: type, ΔH (kJ/mol)
FC#CCc1ccc(C(F)(F)F)cc1 + ClCl → FC#CCc1ccc(C(F)(F)F)cc1Cl + Cl: chlorination of the aromatic ring, -120
FC#CCc1ccc(C(F)(F)F)cc1 + O[N+](=O)[O-] → O=[N+]([O-])c1cc(C(F)(F)F)ccc1CC#CF + O: nitration of the aromatic ring with nitric acid, -112
FC#CCc1ccc(C(F)(F)F)cc1 + ClCl → FC#CCc1ccc(C(F)(F)F)c(Cl)c1 + Cl: chlorination of the aromatic ring, -109
FC#CCc1ccc(C(F)(F)F)cc1 + [H][H] → FC=CCc1ccc(C(F)(F)F)cc1: hydrogenation of the C#C bond to C=C, -247
FC#CCc1ccc(C(F)(F)F)cc1 + O[N+](=O)[O-] → O=[N+]([O-])c1cc(CC#CF)ccc1C(F)(F)F + O: nitration of the aromatic ring with nitric acid, -91
FC#CCc1ccc(C(F)(F)F)cc1 + C → C#CF + CCc1ccc(C(F)(F)F)cc1: exchange of groups with methane, 17
FC#CCc1ccc(C(F)(F)F)cc1 + C → CC#CF + Cc1ccc(C(F)(F)F)cc1: exchange of groups with methane, 1
FC#CCc1ccc(C(F)(F)F)cc1 + ClCl → FC#CC(Cl)c1ccc(C(F)(F)F)cc1 + Cl: chlorination of a saturated carbon, -108
FC(F)(F)CC#CCc1ccccc1 + C → C#CCc1ccccc1 + CCC(F)(F)F: exchange of groups with methane, 13
FC(F)(F)CC#CCc1ccccc1 + ClCl → FC(F)(F)CC#CCc1ccc(Cl)cc1 + Cl: chlorination of the aromatic ring, -126
FC(F)(F)CC#CCc1ccccc1 + ClCl → FC(F)(F)CC#CC(Cl)c1ccccc1 + Cl: chlorination of a saturated carbon, -111
FC(F)(F)CC#CCc1ccccc1 + O[N+](=O)[O-] → O=[N+]([O-])c1ccccc1CC#CCC(F)(F)F + O: nitration of the aromatic ring with nitric acid, -122
FC(F)(F)CC#CCc1ccccc1 + C → CC#CCC(F)(F)F + Cc1ccccc1: exchange of groups with methane, 3
FC(F)(F)CC#CCc1ccccc1 + O[N+](=O)[O-] → O=[N+]([O-])c1ccc(CC#CCC(F)(F)F)cc1 + O: nitration of the aromatic ring with nitric acid, -127
FC(F)(F)CC#CCc1ccccc1 + ClCl → FC(F)(F)C(Cl)C#CCc1ccccc1 + Cl: chlorination of a saturated carbon, -92
FC(F)(F)CC#CCc1ccccc1 + ClCl → FC(F)(F)CC#CCc1ccccc1Cl + Cl: chlorination of the aromatic ring, -124
FCC#CCC(F)(F)F + [H][H] → FCC=CCC(F)(F)F: hydrogenation of the C#C bond to C=C, -183
FCC#CCC(F)(F)F + ClCl → FC(Cl)C#CCC(F)(F)F + Cl: chlorination of a saturated carbon, -114
FCC#CCC(F)(F)F + C → CC#CCF + CC(F)(F)F: exchange of groups with methane, -9
FCC#CCC(F)(F)F + C → CCC#CCF + FC(F)F: exchange of groups with methane, 27
FCC#CCC(F)(F)F + ClCl → FCC#CC(Cl)C(F)(F)F + Cl: chlorination of a saturated carbon, -89
FCC#CCC1CC1 + [H][H] → FCC=CCC1CC1: hydrogenation of the C#C bond to C=C, -174
FCC#CCC1CC1 + C → CC#CCF + CC1CC1: exchange of groups with methane, 9
FCC#CCC1CC1 + ClCl → FCC#CC(Cl)C1CC1 + Cl: chlorination of a saturated carbon, -115
FCC#CCC1CC1 + [H][H] → CC(C)CC#CCF: opening of the three-membered ring with hydrogen, -162
FCC#CCC1CC1 + ClCl → FC(Cl)C#CCC1CC1 + Cl: chlorination of a saturated carbon, -118
FCC#CCC1CC1 + C → C#CCC1CC1 + CCF: exchange of groups with methane, 7
FCC#CCC1CC1 + [H][H] → CCCCC#CCF: opening of the three-membered ring with hydrogen, -154
FCC#CCF + ClCl → FCC#CC(F)Cl + Cl: chlorination of a saturated carbon, -116
FCC#CCF + C → C#CCF + CCF: exchange of groups with methane, 5
FCC#CCF + [H][H] → FCC=CCF: hydrogenation of the C#C bond to C=C, -191
FCC#CCF + C → CC#CCF + CF: exchange of groups with methane, 0
FCC#CCc1ccccc1 + ClCl → FC(Cl)C#CCc1ccccc1 + Cl: chlorination of a saturated carbon, -117
FCC#CCc1ccccc1 + O[N+](=O)[O-] → O=[N+]([O-])c1ccccc1CC#CCF + O: nitration of the aromatic ring with nitric acid, -121
FCC#CCc1ccccc1 + ClCl → FCC#CC(Cl)c1ccccc1 + Cl: chlorination of a saturated carbon, -111
FCC#CCc1ccccc1 + C → CC#CCc1ccccc1 + CF: exchange of groups with methane, 6
FCC#CCc1ccccc1 + [H][H] → FCC=CCc1ccccc1: hydrogenation of the C#C bond to C=C, -179
FCC#CCc1ccccc1 + O[N+](=O)[O-] → O=[N+]([O-])c1ccc(CC#CCF)cc1 + O: nitration of the aromatic ring with nitric acid, -127
FCC#CCc1ccccc1 + ClCl → FCC#CCc1ccc(Cl)cc1 + Cl: chlorination of the aromatic ring, -122
FCC#CCc1ccccc1 + C → C#CCc1ccccc1 + CCF: exchange of groups with methane, 8
FCC#Cc1ccc(C(F)(F)F)cc1 + ClCl → FCC#Cc1ccc(C(F)(F)F)cc1Cl + Cl: chlorination of the aromatic ring, -116
FCC#Cc1ccc(C(F)(F)F)cc1 + [H][H] → FCC=Cc1ccc(C(F)(F)F)cc1: hydrogenation of the C#C bond to C=C, -179
FCC#Cc1ccc(C(F)(F)F)cc1 + ClCl → FC(Cl)C#Cc1ccc(C(F)(F)F)cc1 + Cl: chlorination of a saturated carbon, -115
FCC#Cc1ccc(C(F)(F)F)cc1 + C → Cc1ccc(C#CCF)cc1 + FC(F)F: exchange of groups with methane, 20
FCC#Cc1ccc(C(F)(F)F)cc1 + ClCl → FCC#Cc1ccc(C(F)(F)F)c(Cl)c1 + Cl: chlorination of the aromatic ring, -107
FCC#Cc1ccc(C(F)(F)F)cc1 + C → C#CCF + Cc1ccc(C(F)(F)F)cc1: exchange of groups with methane, 30
FCC#Cc1ccc(C(F)(F)F)cc1 + O[N+](=O)[O-] → O=[N+]([O-])c1cc(C#CCF)ccc1C(F)(F)F + O: nitration of the aromatic ring with nitric acid, -88
FCC#Cc1ccc(C(F)(F)F)cc1 + O[N+](=O)[O-] → O=[N+]([O-])c1cc(C(F)(F)F)ccc1C#CCF + O: nitration of the aromatic ring with nitric acid, -101
FCCC#COc1ccccc1 + ClCl → FC(Cl)CC#COc1ccccc1 + Cl: chlorination of a saturated carbon, -130
FCCC#COc1ccccc1 + ClCl → FCC(Cl)C#COc1ccccc1 + Cl: chlorination of a saturated carbon, -110
FCCC#COc1ccccc1 + O[N+](=O)[O-] → O=[N+]([O-])c1ccccc1OC#CCCF + O: nitration of the aromatic ring with nitric acid, -98
FCCC#COc1ccccc1 + O[N+](=O)[O-] → O=[N+]([O-])c1ccc(OC#CCCF)cc1 + O: nitration of the aromatic ring with nitric acid, -127
FCCC#COc1ccccc1 + C → C#COc1ccccc1 + CCCF: exchange of groups with methane, 21
FCCC#COc1ccccc1 + [H][H] → FCCC=COc1ccccc1: hydrogenation of the C#C bond to C=C, -212
FCCC#COc1ccccc1 + ClCl → FCCC#COc1cccc(Cl)c1 + Cl: chlorination of the aromatic ring, -121
FCCC#COc1ccccc1 + C → CC#COc1ccccc1 + CCF: exchange of groups with methane, 7